Enthalpies of isomers, calculated (gas phase, 298.15 K)

C15H23N5O3S (±4 kJ/mol)

{"isomer": "COc1c[nH]c(C(C)(C)S)c1[C@](C)(N)NC(=O)Nc1conc1C", "relative_enthalpy_kj_per_mol": 0}
{"isomer": "Cc1cnnn1[C@H](O[C@H]1CCc2ccn(C(C)(C)C)c21)S(N)(=O)=O", "relative_enthalpy_kj_per_mol": 11}
{"isomer": "O=C(N[C@H]1CCOC[C@H]1NO)[C@@H]1Sc2[nH]nnc2[C@H]2CCCC[C@@H]12", "relative_enthalpy_kj_per_mol": 44}
{"isomer": "N#C[C@H]1CC[C@](CN)([N+](=O)[O-])C[C@@H](N(CCO)Cc2cc[nH]c2)S1", "relative_enthalpy_kj_per_mol": 229}

C9H11NO2 (±0.9 kJ/mol)

{"isomer": "C#CC/C=C/C(=O)CNC(C)=O", "relative_enthalpy_kj_per_mol": 0}
{"isomer": "C#CC/C=C\\C(=O)CNC(C)=O", "relative_enthalpy_kj_per_mol": 9}